**Calculated vibrations (gas phase, harmonic)**

**C#CCC/C(Cc1ccccc1)=N/O, C12H13NO**

Harmonic vibrations (cm^-1): 21, 30, 64, 74, 106, 114, 204, 212, 250, 295, 343, 377, 393, 411, 422, 480, 487, 496, 627, 635, 642, 648, 654, 712, 754, 768, 834, 854, 862, 927, 942, 960, 991, 995, 1007, 1018, 1037, 1051, 1068, 1101, 1164, 1174, 1201, 1202, 1224, 1241, 1305, 1312, 1322, 1343, 1369, 1391, 1426, 1476, 1484, 1486, 1490, 1532, 1632, 1652, 1714, 2175, 3032, 3059, 3067, 3068, 3111, 3124, 3171, 3180, 3189, 3197, 3208, 3465, 3846
Zero-point energy: 580 kJ/mol
Entropy at 298.15 K (vibrations below 60 cm^-1 counted as 60): 488.7 J/(mol K)
Rotational constants (GHz): 0.918, 0.403, 0.322

**C#CCC/C(Cc1ccccc1)=N\O, C12H13NO**

Harmonic vibrations (cm^-1): 23, 27, 55, 69, 88, 156, 220, 224, 289, 309, 331, 352, 379, 408, 411, 475, 500, 574, 594, 629, 640, 651, 695, 716, 762, 790, 830, 844, 863, 910, 933, 957, 981, 990, 1006, 1019, 1030, 1050, 1050, 1100, 1170, 1177, 1199, 1202, 1227, 1246, 1281, 1315, 1341, 1354, 1365, 1379, 1412, 1479, 1487, 1489, 1493, 1532, 1633, 1653, 1707, 2174, 3053, 3058, 3066, 3107, 3109, 3123, 3171, 3172, 3186, 3195, 3207, 3463, 3848
Zero-point energy: 580 kJ/mol
Entropy at 298.15 K (vibrations below 60 cm^-1 counted as 60): 485.6 J/(mol K)
Rotational constants (GHz): 1.068, 0.436, 0.348

**C=C(C)/C(C)=N/O, C5H9NO**

Harmonic vibrations (cm^-1): 60, 115, 195, 228, 237, 365, 392, 398, 473, 477, 567, 576, 734, 778, 918, 930, 984, 1007, 1043, 1055, 1074, 1191, 1355, 1397, 1412, 1430, 1448, 1482, 1492, 1501, 1507, 1664, 1687, 3050, 3056, 3118, 3120, 3137, 3160, 3184, 3248, 3845
Zero-point energy: 353 kJ/mol
Entropy at 298.15 K (vibrations below 60 cm^-1 counted as 60): 367.1 J/(mol K)
Rotational constants (GHz): 4.370, 2.014, 1.402

**C=C(C)/C(CB(O)O)=N/O, C5H10BNO3**

Harmonic vibrations (cm^-1): 58, 61, 70, 165, 194, 240, 250, 275, 387, 404, 427, 457, 478, 488, 546, 574, 619, 648, 721, 734, 802, 837, 893, 932, 934, 964, 1025, 1038, 1072, 1102, 1116, 1199, 1230, 1340, 1378, 1400, 1426, 1448, 1455, 1482, 1483, 1504, 1650, 1684, 3050, 3061, 3119, 3138, 3145, 3160, 3250, 3764, 3841, 3849
Zero-point energy: 422 kJ/mol
Entropy at 298.15 K (vibrations below 60 cm^-1 counted as 60): 428.5 J/(mol K)
Rotational constants (GHz): 1.737, 1.027, 0.715

**C=C(C)/C(CB(O)O)=N\O, C5H10BNO3**

Harmonic vibrations (cm^-1): 42, 52, 72, 150, 175, 204, 224, 263, 282, 326, 378, 422, 445, 453, 529, 595, 630, 660, 731, 777, 790, 800, 874, 925, 955, 1013, 1027, 1035, 1073, 1125, 1150, 1191, 1269, 1350, 1391, 1410, 1415, 1432, 1447, 1458, 1486, 1505, 1678, 1712, 3025, 3038, 3054, 3110, 3139, 3146, 3237, 3645, 3844, 3858
Zero-point energy: 419 kJ/mol
Entropy at 298.15 K (vibrations below 60 cm^-1 counted as 60): 438.2 J/(mol K)
Rotational constants (GHz): 2.167, 0.778, 0.639

**C=C(C)/C(CC#N)=N/O, C6H8N2O**

Harmonic vibrations (cm^-1): 37, 66, 130, 195, 235, 239, 326, 379, 386, 394, 442, 473, 525, 576, 640, 734, 798, 919, 924, 960, 965, 1001, 1031, 1073, 1160, 1240, 1324, 1365, 1411, 1436, 1453, 1479, 1484, 1505, 1658, 1685, 2300, 3052, 3087, 3121, 3141, 3148, 3162, 3249, 3843
Zero-point energy: 351 kJ/mol
Entropy at 298.15 K (vibrations below 60 cm^-1 counted as 60): 401.2 J/(mol K)
Rotational constants (GHz): 1.904, 1.450, 0.919